## Computed enthalpies of isomers of C7H11NO3 (gas phase, 298.15 K, ±0.5 kcal/mol)

isomer: enthalpy above the lowest of these (kcal/mol)
N#CC[C@@H](CCCO)C(=O)O: 0.0
C=CCNC(=O)CC(=O)OC: 5.7